Geometry and vibrations of Nc1ccnc(-c2ccc(F)cc2)n1, C10H8FN3 (calculated, gas phase, Å, at the energy minimum)

Frequencies (harmonic, cm-1): 35, 70, 126, 172, 204, 284, 334, 336, 370, 415, 423, 440, 476, 497, 522, 566, 593, 644, 686, 732, 744, 803, 829, 834, 835, 870, 932, 979, 995, 1001, 1002, 1033, 1065, 1109, 1115, 1155, 1172, 1260, 1265, 1307, 1316, 1336, 1387, 1430, 1446, 1502, 1554, 1614, 1622, 1645, 1655, 1661, 3176, 3209, 3210, 3211, 3226, 3227, 3602, 3730
Zero-point energy: 104.3 kcal/mol
Entropy at 298.15 K (vibrations below 60 cm^-1 counted as 60): 432.4 J/(mol K)
Rotational constants (GHz): 2.088, 0.348, 0.299

22
Nc1ccnc(-c2ccc(F)cc2)n1
C 2.272 -2.121 -0.546
C 2.679 -0.230 -2.008
H 3.285 0.226 -2.777
N -0.654 1.709 -0.401
F 4.080 -2.113 -2.041
C 3.008 -1.486 -1.530
C -0.387 0.489 0.068
H -1.961 3.294 -0.264
H 0.566 -1.937 0.743
C -2.170 0.439 1.487
H -3.803 0.053 2.650
C 1.569 0.411 -1.476
H -2.652 -1.205 2.548
N -2.860 -0.227 2.458
C 1.163 -1.469 -0.025
C -2.543 1.722 1.063
H 2.569 -3.101 -0.204
N -1.098 -0.174 0.989
H 1.282 1.390 -1.825
H -3.409 2.227 1.465
C 0.801 -0.202 -0.484
C -1.738 2.304 0.112